# Bonds broken and formed (calculated, gas phase, 298.15 K, bond dissociation enthalpies in kJ/mol, ±2 kJ/mol)

COC(=O)c1cccnc1 + O -> Oc1cccnc1 + COC=O: ΔH 65.3 kJ/mol
  broken: C-C in COC(=O)c1cccnc1 450.2, O-H in O 496.4
  formed: C-O in Oc1cccnc1 465.4, C-H in COC=O 415.9

COC(=O)c1cccnc1C + Br -> Cc1ncccc1Br + COC=O: ΔH 47.5 kJ/mol
  broken: C-C in COC(=O)c1cccnc1C 441.4, Br-H in Br 364.7
  formed: C-Br in Cc1ncccc1Br 342.7, C-H in COC=O 415.9